**Enthalpies of isomers, computed (isolated molecules, 298.15 K, machine-learned potential, ±0.8 kJ/mol)**

C3H6N2O2:

{"isomer": "N/C=C/C[N+](=O)[O-]", "enthalpy_above_the_lowest_of_these_kj_per_mol": 8}
{"isomer": "N/C=C\\C[N+](=O)[O-]", "enthalpy_above_the_lowest_of_these_kj_per_mol": 0}

C7H15NO:

{"isomer": "CCC/N=C(/CC)OC", "enthalpy_above_the_lowest_of_these_kj_per_mol": 16}
{"isomer": "CCC/N=C(\\CC)OC", "enthalpy_above_the_lowest_of_these_kj_per_mol": 0}